## Computed conformers (isolated molecules, atoms numbered as in the SMILES, hydrogens last, ±0.1 kcal/mol)

### O=S(=O)(N[C@@H]1CCC[C@@H]2CCCN[C@H]2CN1)[C@H]1CCSC1

conformer: shape | relative energy (kcal/mol)
- 1: O1-S2-N4-C5 -150°; S2-N4-C5-C6 -157°; O1-S2-C17-C18 -47°; C8 on C9 equatorial; C15 on C14 equatorial | 0.00
- 2: O1-S2-N4-C5 -145°; S2-N4-C5-C6 -159°; O1-S2-C17-C18 68°; C8 on C9 equatorial; C15 on C14 equatorial | 3.04
- 3: O1-S2-N4-C5 -5°; S2-N4-C5-C6 -164°; O1-S2-C17-C18 57° | 3.71
- 4: O1-S2-N4-C5 -14°; S2-N4-C5-C6 -163°; O1-S2-C17-C18 -179° | 4.19
- 5: O1-S2-N4-C5 15°; S2-N4-C5-C6 -93°; O1-S2-C17-C18 -53°; C8 on C9 equatorial; C15 on C14 equatorial | 4.22

### O=S(=O)(N[C@@H]1CCC[C@H]2CCCN[C@@H]2CN1)[C@@H]1CCSC1

- 1: O1-S2-N4-C5 -11°; S2-N4-C5-C6 -159°; O1-S2-C17-C18 54° | 0.00
- 2: O1-S2-N4-C5 13°; S2-N4-C5-C6 -86°; O1-S2-C17-C18 -58°; C8 on C9 equatorial; C15 on C14 equatorial | 0.16
- 3: O1-S2-N4-C5 11°; S2-N4-C5-C6 -169°; O1-S2-C17-C18 -178° | 0.32
- 4: O1-S2-N4-C5 -140°; S2-N4-C5-C6 -166°; O1-S2-C17-C18 -175° | 0.33
- 5: O1-S2-N4-C5 10°; S2-N4-C5-C6 -83°; O1-S2-C17-C18 -57° | 1.97

### O=S(=O)(N[C@@H]1CCC[C@@H]2CCCO[C@@H]21)c1ccon1

- 1: O1-S2-N4-C5 40°; S2-N4-C5-C6 -109°; O1-S2-C15-C16 52°; N4 on C5 equatorial; C10 on C9 equatorial; O13 on C14 axial; C8 on C9 axial; C5 on C14 equatorial | 0.00
- 2: O1-S2-N4-C5 35°; S2-N4-C5-C6 -159°; O1-S2-C15-C16 156°; N4 on C5 equatorial; C10 on C9 equatorial; O13 on C14 axial; C8 on C9 axial; C5 on C14 equatorial | 1.26
- 3: O1-S2-N4-C5 -158°; S2-N4-C5-C6 -125°; O1-S2-C15-C16 58°; N4 on C5 equatorial; C10 on C9 equatorial; O13 on C14 axial; C8 on C9 axial; C5 on C14 equatorial | 1.39
- 4: O1-S2-N4-C5 -160°; S2-N4-C5-C6 -143°; O1-S2-C15-C16 -10°; N4 on C5 equatorial; C10 on C9 equatorial; O13 on C14 axial; C8 on C9 axial; C5 on C14 equatorial | 1.56
- 5: O1-S2-N4-C5 36°; S2-N4-C5-C6 -107°; O1-S2-C15-C16 65° | 6.12

### O=S(=O)(N[C@@H]1CCC[C@H]2CCCO[C@@H]21)c1ccon1

- 1: O1-S2-N4-C5 -174°; S2-N4-C5-C6 -81°; O1-S2-C15-C16 14°; N4 on C5 axial; C10 on C9 equatorial; O13 on C14 equatorial; C8 on C9 equatorial; C5 on C14 equatorial | 0.00
- 2: O1-S2-N4-C5 -10°; S2-N4-C5-C6 -74°; O1-S2-C15-C16 -44°; N4 on C5 axial; C10 on C9 equatorial; O13 on C14 equatorial; C8 on C9 equatorial; C5 on C14 equatorial | 0.79
- 3: O1-S2-N4-C5 86°; S2-N4-C5-C6 -67°; O1-S2-C15-C16 -30°; N4 on C5 axial; C10 on C9 equatorial; O13 on C14 equatorial; C8 on C9 equatorial; C5 on C14 equatorial | 4.21
- 4: O1-S2-N4-C5 165°; S2-N4-C5-C6 -151°; O1-S2-C15-C16 -117° | 8.39
- 5: O1-S2-N4-C5 155°; S2-N4-C5-C6 46°; O1-S2-C15-C16 30° | 10.15

### O=S(=O)(N[C@@H]1CCC[C@@H]2NCC[C@H]21)c1cnc[nH]1

- 1: O1-S2-N4-C5 168°; S2-N4-C5-C6 -97°; O1-S2-C14-C15 -147°; N4 on C5 equatorial; N10 on C9 equatorial; C12 on C13 equatorial | 0.00
- 2: O1-S2-N4-C5 33°; S2-N4-C5-C6 -93°; O1-S2-C14-C15 -14°; N4 on C5 equatorial; N10 on C9 equatorial; C12 on C13 equatorial | 0.02
- 3: O1-S2-N4-C5 46°; S2-N4-C5-C6 -114°; O1-S2-C14-C15 167°; N4 on C5 equatorial; N10 on C9 equatorial; C12 on C13 equatorial | 0.12
- 4: O1-S2-N4-C5 165°; S2-N4-C5-C6 -89°; O1-S2-C14-C15 59°; N4 on C5 equatorial; N10 on C9 equatorial; C12 on C13 equatorial | 0.57
- 5: O1-S2-N4-C5 -22°; S2-N4-C5-C6 69°; O1-S2-C14-C15 -176°; N4 on C5 equatorial; N10 on C9 equatorial; C12 on C13 equatorial | 1.92

### O=S(=O)(N[C@@H]1CCC[C@H]2NCC[C@@H]21)c1cnc[nH]1

- 1: O1-S2-N4-C5 165°; S2-N4-C5-C6 -97°; O1-S2-C14-C15 -150°; N4 on C5 axial; N10 on C9 equatorial; C12 on C13 equatorial | 0.00
- 2: O1-S2-N4-C5 -175°; S2-N4-C5-C6 -99°; O1-S2-C14-C15 42°; N4 on C5 axial; N10 on C9 equatorial; C12 on C13 equatorial | 0.01
- 3: O1-S2-N4-C5 173°; S2-N4-C5-C6 -109°; O1-S2-C14-C15 162°; N4 on C5 axial; N10 on C9 equatorial; C12 on C13 equatorial | 0.11
- 4: O1-S2-N4-C5 173°; S2-N4-C5-C6 -110°; O1-S2-C14-C15 -42°; N4 on C5 axial; N10 on C9 equatorial; C12 on C13 equatorial | 0.36